Calculated bond dissociation enthalpy by substituent (gas phase, 298.15 K, from a machine-learned potential, ±2 kJ/mol)

substituent: molecule, product, bond dissociation enthalpy (kJ/mol)
2-oxopropyl: C=CC(N)C(=O)NCCC(C)=O, C=CC([NH])C(=O)NCCC(C)=O + [H], 422
dimethylamino: C=CC(N)C(=O)NCN(C)C, C=CC([NH])C(=O)NCN(C)C + [H], 422
tert-butyl: C=CC(N)C(=O)NCC(C)(C)C, C=CC([NH])C(=O)NCC(C)(C)C + [H], 423
aminomethyl: C=CC(N)C(=O)NCCN, C=CC([NH])C(=O)NCCN + [H], 423
ethyl: C=CC(N)C(=O)NCCC, C=CC([NH])C(=O)NCCC + [H], 423
isopropyl: C=CC(N)C(=O)NCC(C)C, C=CC([NH])C(=O)NCC(C)C + [H], 423
hydroxymethyl: C=CC(N)C(=O)NCCO, C=CC([NH])C(=O)NCCO + [H], 423
methyl: C=CC(N)C(=O)NCC, C=CC([NH])C(=O)NCC + [H], 423
methoxycarbonyl: C=CC(N)C(=O)NCC(=O)OC, C=CC([NH])C(=O)NCC(=O)OC + [H], 423
vinyl: C=CCNC(=O)C(N)C=C, C=CCNC(=O)C([NH])C=C + [H], 423
H: C=CC(N)C(=O)NC, C=CC([NH])C(=O)NC + [H], 423
silyl: C=CC(N)C(=O)NC[SiH3], C=CC([NH])C(=O)NC[SiH3] + [H], 423
amino: C=CC(N)C(=O)NCN, C=CC([NH])C(=O)NCN + [H], 423
phenyl: C=CC(N)C(=O)NCc1ccccc1, C=CC([NH])C(=O)NCc1ccccc1 + [H], 423
ethynyl: C#CCNC(=O)C(N)C=C, C#CCNC(=O)C([NH])C=C + [H], 423
mercapto: C=CC(N)C(=O)NCS, C=CC([NH])C(=O)NCS + [H], 424
cyclopropyl: C=CC(N)C(=O)NCC1CC1, C=CC([NH])C(=O)NCC1CC1 + [H], 424
methoxy: C=CC(N)C(=O)NCOC, C=CC([NH])C(=O)NCOC + [H], 424
methylthio: C=CC(N)C(=O)NCSC, C=CC([NH])C(=O)NCSC + [H], 424
acetyl: C=CC(N)C(=O)NCC(C)=O, C=CC([NH])C(=O)NCC(C)=O + [H], 424
trifluoromethoxy: C=CC(N)C(=O)NCOC(F)(F)F, C=CC([NH])C(=O)NCOC(F)(F)F + [H], 424
formyl: C=CC(N)C(=O)NCC=O, C=CC([NH])C(=O)NCC=O + [H], 424
fluoro: C=CC(N)C(=O)NCF, C=CC([NH])C(=O)NCF + [H], 424
chloro: C=CC(N)C(=O)NCCl, C=CC([NH])C(=O)NCCl + [H], 424
acetamido: C=CC(N)C(=O)NCNC(C)=O, C=CC([NH])C(=O)NCNC(C)=O + [H], 424
acetoxy: C=CC(N)C(=O)NCOC(C)=O, C=CC([NH])C(=O)NCOC(C)=O + [H], 424
hydroxy: C=CC(N)C(=O)NCO, C=CC([NH])C(=O)NCO + [H], 424
trifluoromethyl: C=CC(N)C(=O)NCC(F)(F)F, C=CC([NH])C(=O)NCC(F)(F)F + [H], 425
carbamoyl: C=CC(N)C(=O)NCC(N)=O, C=CC([NH])C(=O)NCC(N)=O + [H], 425
benzyl: C=CC(N)C(=O)NCCc1ccccc1, C=CC([NH])C(=O)NCCc1ccccc1 + [H], 425
bromo: C=CC(N)C(=O)NCBr, C=CC([NH])C(=O)NCBr + [H], 425
cyano: C=CC(N)C(=O)NCC#N, C=CC([NH])C(=O)NCC#N + [H], 425
methylsulfonyl: C=CC(N)C(=O)NCS(C)(=O)=O, C=CC([NH])C(=O)NCS(C)(=O)=O + [H], 425
carboxy: C=CC(N)C(=O)NCC(=O)O, C=CC([NH])C(=O)NCC(=O)O + [H], 425
nitro: C=CC(N)C(=O)NC[N+](=O)[O-], C=CC([NH])C(=O)NC[N+](=O)[O-] + [H], 426